**Calculated heats of reaction (gas phase, 298.15 K, ±4 kJ/mol)**

reaction	heat of reaction (kJ/mol)	Gibbs energy of reaction (kJ/mol)
O=C(O)C1NC(=O)C1Oc1ccccc1 + CN ⇌ CNC(=O)C1NC(=O)C1Oc1ccccc1 + O	-36	-32
O=C(O)C1NC(=O)C1Oc1ccccc1 + ClCl ⇌ O=C(O)C1NC(=O)C1Oc1ccccc1Cl + Cl	-110	-107